# Torsional energies of CS(=O)(=O)c1ccccn1, computed (isolated molecules, the rest relaxed at each angle, atoms numbered as in the SMILES, hydrogens last, ±0.004 eV)

C1-S2-C5-C6 angle (degrees): relative energy (eV)
- -150: 0.009
- -120: 0.011
- -90: 0.090
- -60: 0.194
- -30: 0.255
- 0: 0.250
- 30: 0.255
- 60: 0.194
- 90: 0.090
- 120: 0.011
- 150: 0.009
- 180: 0.032